## Conformers, computed (isolated molecules, atoms numbered as in the SMILES, hydrogens last, ±0.4 kJ/mol)

### CC(=O)O[C@@H](C)Cl

conformer: shape, ΔE (kJ/mol)
1: C1-C2-O4-C5 175°; C2-O4-C5-C6 157°, 0.00
2: C1-C2-O4-C5 178°; C2-O4-C5-C6 90°, 5.40
3: C1-C2-O4-C5 -178°; C2-O4-C5-C6 -59°, 14.11
4: C1-C2-O4-C5 -6°; C2-O4-C5-C6 163°, 25.48

### COC[C@@](O)(C#N)C(C)(C)C

1: C1-O2-C3-C4 180°; O2-C3-C4-O5 -50°; C3-C4-O5-H17 41°; C3-C4-C8-C9 63°; hydrogen bond O5-H···O2 2.09 Å, 0.00
2: C1-O2-C3-C4 -171°; O2-C3-C4-O5 46°; C3-C4-O5-H17 -33°; C3-C4-C8-C9 62°; hydrogen bond O5-H···O2 2.03 Å, 9.43
3: C1-O2-C3-C4 171°; O2-C3-C4-O5 180°; C3-C4-O5-H17 172°; C3-C4-C8-C9 47°, 13.02
4: C1-O2-C3-C4 -82°; O2-C3-C4-O5 72°; C3-C4-O5-H17 175°; C3-C4-C8-C9 -50°, 17.00
5: C1-O2-C3-C4 -173°; O2-C3-C4-O5 70°; C3-C4-O5-H17 179°; C3-C4-C8-C9 72°, 19.19

### N#C[C@@H]1CS[C@@H]2S[C@]2(Cl)[C@@H]1S(N)(=O)=O

1: C8-C10-S11-N12 151°; C10-S11-N12-H20 -125°, 0.00
2: C8-C10-S11-N12 -93°; C10-S11-N12-H20 -113°, 7.80
3: C8-C10-S11-N12 34°; C10-S11-N12-H20 114°, 13.71
4: C8-C10-S11-N12 -153°; C10-S11-N12-H20 103°, 16.92
5: C8-C10-S11-N12 -161°; C10-S11-N12-H20 -126°, 17.18

### C=CCOCBr

1: C1-C2-C3-O4 119°; C2-C3-O4-C5 -64°; C3-O4-C5-Br6 -71°, 0.00
2: C1-C2-C3-O4 0°; C2-C3-O4-C5 -174°; C3-O4-C5-Br6 -72°, 3.35
3: C1-C2-C3-O4 -126°; C2-C3-O4-C5 -179°; C3-O4-C5-Br6 73°, 3.66
4: C1-C2-C3-O4 124°; C2-C3-O4-C5 172°; C3-O4-C5-Br6 71°, 3.69
5: C1-C2-C3-O4 -8°; C2-C3-O4-C5 -80°; C3-O4-C5-Br6 -76°, 4.44

### CS(=O)(=O)/C=C/C=C/C=C/c1ccccc1

1: C1-S2-C5-C6 113°; C5-C6-C7-C8 -179°; C7-C8-C9-C10 -180°; C9-C10-C11-C12 179°, 0.00
2: C1-S2-C5-C6 -115°; C5-C6-C7-C8 14°; C7-C8-C9-C10 179°; C9-C10-C11-C12 171°, 12.86

### CS(=O)(=O)/C=C/C=C\C=C\c1ccccc1

1: C1-S2-C5-C6 114°; C5-C6-C7-C8 -179°; C7-C8-C9-C10 180°; C9-C10-C11-C12 180°, 0.00
2: C1-S2-C5-C6 -112°; C5-C6-C7-C8 -180°; C7-C8-C9-C10 179°; C9-C10-C11-C12 -9°, 0.05
3: C1-S2-C5-C6 -116°; C5-C6-C7-C8 38°; C7-C8-C9-C10 -174°; C9-C10-C11-C12 179°, 11.68